# Reaction thermochemistry, computed (gas phase, 298.15 K, machine-learned potential, ±0.03 eV)

reaction: type | heat of reaction (eV) | ΔG (eV)
- CC(CC(C)(C)C)CS(C)(=O)=O + methane, C → neopentane, CC(C)(C)C + CC(C)CS(C)(=O)=O: exchange of groups with methane | 0.003 | -0.064
- CC(CC(C)(C)C)CS(C)(=O)=O + methane, C → CCCC(C)(C)C + CCS(C)(=O)=O: exchange of groups with methane | 0.101 | -0.058
- CC(CC(C)(C)C)CS(C)(=O)=O + chlorine, ClCl → CC(CC(C)(C)C)C(Cl)S(C)(=O)=O + hydrogen chloride, Cl: chlorination of a saturated carbon | -1.171 | -1.133
- CC(CC(C)(C)C)CS(C)(=O)=O + chlorine, ClCl → CC(CS(C)(=O)=O)C(Cl)C(C)(C)C + hydrogen chloride, Cl: chlorination of a saturated carbon | -1.355 | -1.311
- CC(C)(S)CS(C)(=O)=O + chlorine, ClCl → CC(C)(S)C(Cl)S(C)(=O)=O + hydrogen chloride, Cl: chlorination of a saturated carbon | -1.077 | -1.045
- CC(C)(S)CS(C)(=O)=O + chlorine, ClCl → CC(S)(CCl)CS(C)(=O)=O + hydrogen chloride, Cl: chlorination of a saturated carbon | -1.263 | -1.221
- CC(C)(S)CS(C)(=O)=O + methane, C → ethane, CC + CC(S)CS(C)(=O)=O: exchange of groups with methane | 0.190 | 0.122
- C=CC(SC#N)c1ccc(C#N)cc1 + hydrogen chloride, Cl → CC(Cl)C(SC#N)c1ccc(C#N)cc1: addition of hydrogen chloride to the C=C bond | -0.690 | -0.197
- C=CC(SC#N)c1ccc(C#N)cc1 + hydrogen bromide, Br → N#CSC(CCBr)c1ccc(C#N)cc1: addition of hydrogen bromide to the C=C bond | -0.798 | -0.296
- C=CC(SC#N)c1ccc(C#N)cc1 + chlorine, ClCl → C=CC(SC#N)c1ccc(C#N)cc1Cl + hydrogen chloride, Cl: chlorination of the aromatic ring | -1.218 | -1.163
- C=CC(SC#N)c1ccc(C#N)cc1 + bromine, BrBr → N#CSC(c1ccc(C#N)cc1)C(Br)CBr: addition of bromine to the C=C bond | -1.170 | -0.635
- C=CC(SC#N)c1ccc(C#N)cc1 + hydrogen bromide, Br → CC(Br)C(SC#N)c1ccc(C#N)cc1: addition of hydrogen bromide to the C=C bond | -0.800 | -0.302
- C=CC(SC#N)c1ccc(C#N)cc1 + nitric acid, O[N+](=O)[O-] → C=CC(SC#N)c1ccc(C#N)cc1[N+](=O)[O-] + water, O: nitration of the aromatic ring with nitric acid | -1.027 | -0.930
- C=CC(SC#N)c1ccc(C#N)cc1 + methane, C → ethylene, C=C + CC(SC#N)c1ccc(C#N)cc1: exchange of groups with methane | 0.169 | 0.145
- C=CC(SC#N)c1ccc(C#N)cc1 + hydrogen, [H][H] → CCC(SC#N)c1ccc(C#N)cc1: hydrogenation of the C=C bond | -1.374 | -0.984
- CC(=O)N1CCC(c2ccccc2)CC1=O + chlorine, ClCl → CC(=O)N1CCC(c2ccccc2Cl)CC1=O + hydrogen chloride, Cl: chlorination of the aromatic ring | -1.270 | -1.229
- CC(=O)N1CCC(c2ccccc2)CC1=O + nitric acid, O[N+](=O)[O-] → CC(=O)N1CCC(c2ccccc2[N+](=O)[O-])CC1=O + water, O: nitration of the aromatic ring with nitric acid | -1.171 | -1.094
- CC(=O)N1CCC(c2ccccc2)CC1=O + chlorine, ClCl → CC(=O)N1CCC(Cl)(c2ccccc2)CC1=O + hydrogen chloride, Cl: chlorination of a saturated carbon | -1.301 | -1.250
- CC(=O)N1CCC(c2ccccc2)CC1=O + methane, C → ethane, CC + O=CN1CCC(c2ccccc2)CC1=O: exchange of groups with methane | 0.262 | 0.238
- CC(=O)N1CCC(c2ccccc2)CC1=O + chlorine, ClCl → CC(=O)N1CCC(c2cccc(Cl)c2)CC1=O + hydrogen chloride, Cl: chlorination of the aromatic ring | -1.276 | -1.248
- CC(=O)N1CCC(c2ccccc2)CC1=O + nitric acid, O[N+](=O)[O-] → CC(=O)N1CCC(c2ccc([N+](=O)[O-])cc2)CC1=O + water, O: nitration of the aromatic ring with nitric acid | -1.307 | -1.219
- CC(=O)N1CCC(c2ccccc2)CC1=O + chlorine, ClCl → CC(=O)N1C(=O)CC(c2ccccc2)CC1Cl + hydrogen chloride, Cl: chlorination of a saturated carbon | -1.337 | -1.302
- C=CCC#CCC=C + chlorine, ClCl → C=CCC#CC(Cl)C=C + hydrogen chloride, Cl: chlorination of a saturated carbon | -1.150 | -1.144
- C=CCC#CCC=C + hydrogen chloride, Cl → C=CCC#CCC(C)Cl: addition of hydrogen chloride to the C=C bond | -0.784 | -0.336
- C=CCC#CCC=C + 1,3-butadiene, C=CC=C → C=CCC#CCC1CC=CCC1: Diels-Alder reaction with 1,3-butadiene | -1.724 | -1.104
- C=CCC#CCC=C + methane, C → allylacetylene, C#CCC=C + 1-butene, C=CCC: exchange of groups with methane | 0.275 | 0.184
- C=CCC#CCC=C + hydrogen bromide, Br → C=CCC#CCC(C)Br: addition of hydrogen bromide to the C=C bond | -0.861 | -0.408
- C=CCC#CCC=C + water, O → C=CCC#CCC(C)O: addition of water to the C=C bond | -0.596 | -0.123
- C=CCC#CCC=C + hydrogen bromide, Br → C=CCC#CCCCBr: addition of hydrogen bromide to the C=C bond | -0.797 | -0.325
- C=CCC#CCC=C + hydrogen chloride, Cl → C=CCC#CCCCCl: addition of hydrogen chloride to the C=C bond | -0.697 | -0.234
- FCCc1ccc(Cl)cc1 + chlorine, ClCl → FCCc1ccc(Cl)cc1Cl + hydrogen chloride, Cl: chlorination of the aromatic ring | -1.268 | -1.229
- FCCc1ccc(Cl)cc1 + nitric acid, O[N+](=O)[O-] → O=[N+]([O-])c1cc(Cl)ccc1CCF + water, O: nitration of the aromatic ring with nitric acid | -1.184 | -1.096
- FCCc1ccc(Cl)cc1 + chlorine, ClCl → FC(Cl)Cc1ccc(Cl)cc1 + hydrogen chloride, Cl: chlorination of a saturated carbon | -1.354 | -1.315
- FCCc1ccc(Cl)cc1 + chlorine, ClCl → FCC(Cl)c1ccc(Cl)cc1 + hydrogen chloride, Cl: chlorination of a saturated carbon | -1.214 | -1.174
- FCCc1ccc(Cl)cc1 + chlorine, ClCl → FCCc1ccc(Cl)c(Cl)c1 + hydrogen chloride, Cl: chlorination of the aromatic ring | -1.177 | -1.149
- FCCc1ccc(Cl)cc1 + methane, C → CCc1ccc(Cl)cc1 + fluoromethane, CF: exchange of groups with methane | 0.252 | 0.201
- FCCc1ccc(Cl)cc1 + methane, C → CCF + Cc1ccc(Cl)cc1: exchange of groups with methane | 0.088 | -0.017
- FCCc1ccc(Cl)cc1 + nitric acid, O[N+](=O)[O-] → O=[N+]([O-])c1cc(CCF)ccc1Cl + water, O: nitration of the aromatic ring with nitric acid | -1.013 | -0.937